Effects of one substituent (calculated, gas phase, 298.15 K, machine-learned potential, ±2 kJ/mol)

Bond dissociation enthalpy

substituent: molecule; product; bond dissociation enthalpy (kJ/mol)
trifluoromethoxy: CCCOC(=S)COC(F)(F)F; CCC[O] + FC(F)(F)OC[C]=S; 397.7
trifluoromethyl: CCCOC(=S)CC(F)(F)F; CCC[O] + FC(F)(F)C[C]=S; 399.7
H: CCCOC(C)=S; CCC[O] + C[C]=S; 400.3
isopropyl: CCCOC(=S)CC(C)C; CCC[O] + CC(C)C[C]=S; 401.8
acetamido: CCCOC(=S)CNC(C)=O; CCC[O] + CC(=O)NC[C]=S; 406.2
4-methylphenyl: CCCOC(=S)Cc1ccc(C)cc1; CCC[O] + Cc1ccc(C[C]=S)cc1; 406.4
cyano: CCCOC(=S)CC#N; CCC[O] + N#CC[C]=S; 409.3

difluoromethyl: O=C(CC(F)F)CC(O)[SiH3]; O=C([CH]C(O)[SiH3])CC(F)F + [H]; 373.1
cyanomethyl: N#CCCC(=O)CC(O)[SiH3]; N#CCCC(=O)[CH]C(O)[SiH3] + [H]; 375.4
4-methoxyphenyl: COc1ccc(CC(=O)CC(O)[SiH3])cc1; COc1ccc(CC(=O)[CH]C(O)[SiH3])cc1 + [H]; 376.3
H: CC(=O)CC(O)[SiH3]; CC(=O)[CH]C(O)[SiH3] + [H]; 377.4
acetoxy: CC(=O)OCC(=O)CC(O)[SiH3]; CC(=O)OCC(=O)[CH]C(O)[SiH3] + [H]; 377.9
methylthio: CSCC(=O)CC(O)[SiH3]; CSCC(=O)[CH]C(O)[SiH3] + [H]; 385.2

Condensation of the acid with methylamine with CN

substituent: molecule; product; reaction enthalpy (kJ/mol)
phenyl: O=C(O)C(NC(F)F)c1ccccc1; CNC(=O)C(NC(F)F)c1ccccc1 + O; -41.0
vinyl: C=CC(NC(F)F)C(=O)O; C=CC(NC(F)F)C(=O)NC + O; -40.6
chloro: O=C(O)C(Cl)NC(F)F; CNC(=O)C(Cl)NC(F)F + O; -40.5
2-oxopropyl: CC(=O)CC(NC(F)F)C(=O)O; CNC(=O)C(CC(C)=O)NC(F)F + O; -34.7
benzyl: O=C(O)C(Cc1ccccc1)NC(F)F; CNC(=O)C(Cc1ccccc1)NC(F)F + O; -33.7
trimethylsilyl: C[Si](C)(C)C(NC(F)F)C(=O)O; CNC(=O)C(NC(F)F)[Si](C)(C)C + O; -33.4
silyl: O=C(O)C([SiH3])NC(F)F; CNC(=O)C([SiH3])NC(F)F + O; -31.7
H: O=C(O)CNC(F)F; CNC(=O)CNC(F)F + O; -30.6